Isomers, calculated (isolated molecules, 298.15 K)

C16H23F (±0.012 eV):

isomer	enthalpy above the lowest of these (eV)
CC(C)(C)[C@H]1C[C@@H](c2ccccc2)CC[C@H]1F	0.000
CC(C)(C)[C@H]1C[C@@H](c2ccccc2)CC[C@@H]1F	0.039
CC(C)(C)[C@H]1C[C@H](c2ccccc2)CC[C@H]1F	0.092
CC(C)(C)[C@H]1C[C@H](c2ccccc2)CC[C@@H]1F	0.153

C6H13NO2S (±0.02 eV):

isomer	enthalpy above the lowest of these (eV)
CSC[C@](N)(O)CC(C)=O	0.000
CN(C)CC(=O)SCCO	0.803
CC(C)CC(=N)S(C)(=O)=O	0.838
COC/N=C(\CSC)OC	1.506
CN(C)[C@H]1C[C@@H]1S(C)(=O)=O	1.759

C9H16O2Si (±0.01 eV):

isomer	enthalpy above the lowest of these (eV)
C=C[C@H]([SiH3])C[C@@H](C=C)C(=O)OC	0.000
C=C[C@H]([SiH3])C[C@H](C=C)C(=O)OC	0.006

C12H14O4 (±0.011 eV):

isomer	enthalpy above the lowest of these (eV)
O=C1OC[C@H](CCO)[C@H]1Oc1ccccc1	0.000
O=C1OC[C@H](CCO)[C@@H]1Oc1ccccc1	0.048

C4H7NO2 (±0.007 eV):

isomer	enthalpy above the lowest of these (eV)
CC(=O)/N=C/CO	0.000
CC(=O)/N=C\CO	0.125

C14H16O (±0.011 eV):

isomer	enthalpy above the lowest of these (eV)
C(=C\[C@H]1CO1)/c1cccc(C2CCC2)c1	0.000
C(=C/[C@H]1CO1)/c1cccc(C2CCC2)c1	0.053